## Tautomeric equilibria (calculated, isolated molecules, 298.15 K, from a machine-learned potential, ±0.5 kcal/mol)

tautomer A: tautomer B | ΔH (A to B) (kcal/mol) | ΔG (A to B) (kcal/mol)
C=COCNC(C)=O: C=COCN=C(C)O | 11.9 | 12.7
C=COCNC(C)=O: C=COCNC(=C)O | 23.9 | 24.3
C=COC[N+](=O)[O-]: C=COC=[N+]([O-])O | 15.9 | 15.2
CC#CCOC=CN: CC#CCOCC=N | -0.1 | 0.1
CC(=O)C=COCN: C=C(O)C=COCN | 12.5 | 13.2
CC(=O)CCOC=CS: C=C(O)CCOCC=S | 16.5 | 17.1
CC(=O)CCOC=CS: CC(O)=CCOC=CS | 9.0 | 9.2
CC(=O)CCOC=CS: CC(=O)CCOCC=S | 6.1 | 5.4
CC(=O)CCOC=CS: CC(O)=CCOCC=S | 13.9 | 14.6
CC(=O)COC=CCC(=O)O: C=C(O)COC=CCC(=O)O | 11.6 | 11.9
CC(=O)COC=CCC(=O)O: CC(O)=COC=CCC(=O)O | 6.0 | 6.8
CC(=O)COC=CCC(=O)O: CC(=O)COC=CC=C(O)O | 19.1 | 19.7
CC(=O)COC=CCC(=O)O: CC(O)=COC=CC=C(O)O | 27.1 | 27.6
CC(=O)NC=COC[N+](=O)[O-]: CC(=O)NC=COC=[N+]([O-])O | 16.7 | 16.0
CC(=O)NC=COC[N+](=O)[O-]: C=C(O)NC=COC[N+](=O)[O-] | 29.2 | 29.8
CC(=O)NC=COC[N+](=O)[O-]: CC(O)=NC=COC=[N+]([O-])O | 27.9 | 28.2
CC(=O)NC=COC[N+](=O)[O-]: C=C(O)NC=COC=[N+]([O-])O | 41.1 | 40.8
CC(=O)NC=COCc1ccncc1: C=C(O)NC=COCc1ccncc1 | 24.9 | 25.4
CC(=O)NC=COCc1ccncc1: CC(O)=NC=COCc1ccncc1 | 12.1 | 12.8
CC(=O)NCOC=Cc1cccs1: CC(O)=NCOC=Cc1cccs1 | 13.5 | 14.3
CC(=O)NCOC=Cc1cccs1: C=C(O)NCOC=Cc1cccs1 | 27.1 | 27.6
CC(=O)OCOC=CP(C)C: C=C(O)OCOC=CP(C)C | 25.3 | 25.9
CC(C)C=COC[N+](=O)[O-]: CC(C)C=COC=[N+]([O-])O | 15.9 | 15.0
CCCOC=COC(C)=O: C=C(O)OC=COCCC | 25.8 | 26.5